# Reaction energies, calculated (gas phase, 298.15 K, machine-learned potential, ±0.8 kcal/mol)

reaction: ΔH (kcal/mol)
O=C(O)CC(O)CC(=O)O + chlorine (ClCl) → O=C(O)CC(O)(Cl)CC(=O)O + hydrogen chloride (Cl): -32.2
O=C(O)CC(O)CC(=O)O → O=C(O)C=CCC(=O)O + water (O): 13.3
CC(=O)Nc1nc(N)co1 + water (O) → acetic acid (CC(=O)O) + Nc1coc(N)n1: -1.2
CC(=O)Nc1nc(N)co1 + chlorine (ClCl) → Nc1coc(NC(=O)CCl)n1 + hydrogen chloride (Cl): -23.3
C#Cc1cccc(C(=O)OCC(N)=O)c1 + water (O) → C#Cc1cccc(C(=O)OCC(=O)O)c1 + ammonia (N): 2.0
C#Cc1cccc(C(=O)OCC(N)=O)c1 + methane (C) → C#Cc1cccc(C(=O)OCC)c1 + formamide (NC=O): 5.7
N#CCC(O)C(O)CCF + chlorine (ClCl) → N#CCC(O)C(O)C(Cl)CF + hydrogen chloride (Cl): -27.2
N#CCC(O)C(O)CCF + chlorine (ClCl) → N#CC(Cl)C(O)C(O)CCF + hydrogen chloride (Cl): -22.6
CSC1CCC(C(C)(C)C)CC1 + methane (C) → ethane (CC) + CSC1CCC(C(C)C)CC1: 3.8
CSC1CCC(C(C)(C)C)CC1 + chlorine (ClCl) → CSC1CCC(C(C)(C)CCl)CC1 + hydrogen chloride (Cl): -29.3
COC(=O)c1cccc([N+](=O)[O-])c1 + water (O) → methanol (CO) + O=C(O)c1cccc([N+](=O)[O-])c1: 5.4
COC(=O)c1cccc([N+](=O)[O-])c1 + nitric acid (O[N+](=O)[O-]) → COC(=O)c1ccc([N+](=O)[O-])c([N+](=O)[O-])c1 + water (O): -18.2
C#Cc1ccc2ccc(-c3ccccc3)cc2n1 + hydrogen ([H][H]) → C=Cc1ccc2ccc(-c3ccccc3)cc2n1: -43.9
C#Cc1ccc2ccc(-c3ccccc3)cc2n1 + nitric acid (O[N+](=O)[O-]) → C#Cc1cc([N+](=O)[O-])c2ccc(-c3ccccc3)cc2n1 + water (O): -24.7
CC(=O)OC1CC(F)CCC1=O + methanol (CO) → COC1(O)CCC(F)CC1OC(C)=O: -12.4
CC(=O)OC1CC(F)CCC1=O + chlorine (ClCl) → CC(=O)OC1(Cl)CC(F)CCC1=O + hydrogen chloride (Cl): -25.6
N#CCC(N)CCCl + water (O) → N#CCC(N)CCO + hydrogen chloride (Cl): 4.6
N#CCC(N)CCCl + water (O) → NC(=O)CC(N)CCCl: -17.5
CC(=O)OCc1ccco1 + chlorine (ClCl) → CC(=O)OCc1occc1Cl + hydrogen chloride (Cl): -25.8
CC(=O)OCc1ccco1 + chlorine (ClCl) → CC(=O)OC(Cl)c1ccco1 + hydrogen chloride (Cl): -27.2
CNCc1nnn(CC(N)=O)c1[Si](C)(C)C + chlorine (ClCl) → CNC(Cl)c1nnn(CC(N)=O)c1[Si](C)(C)C + hydrogen chloride (Cl): -34.9
CNCc1nnn(CC(N)=O)c1[Si](C)(C)C + methane (C) → acetamide (CC(N)=O) + CNCc1nnn(C)c1[Si](C)(C)C: 4.8
O=CCNS(=O)(=O)c1cccc(Cl)c1 + chlorine (ClCl) → O=CCNS(=O)(=O)c1cc(Cl)ccc1Cl + hydrogen chloride (Cl): -26.6
O=CCNS(=O)(=O)c1cccc(Cl)c1 + hydroxylamine (NO) → O=S(=O)(NCC=NO)c1cccc(Cl)c1 + water (O): -13.2